## Computed proton affinities (isolated molecules, 298.15 K, from a machine-learned potential, ±0.5 kcal/mol)

### OC(c1ccc(OC(F)(F)F)nc1)c1ncc2ncncc2n1

{"ion_formed": "OC(c1ccc(OC(F)(F)F)[nH+]c1)c1ncc2ncncc2n1", "atom": "N", "proton_affinity_kcal_per_mol": 219.3}
{"ion_formed": "OC(c1ccc(OC(F)(F)F)nc1)c1ncc2ncncc2[nH+]1", "atom": "N", "proton_affinity_kcal_per_mol": 211.8}
{"ion_formed": "OC(c1ccc(OC(F)(F)F)nc1)c1nc2cncnc2c[nH+]1", "atom": "N", "proton_affinity_kcal_per_mol": 211.8}
{"ion_formed": "OC(c1ccc(OC(F)(F)F)nc1)c1ncc2nc[nH+]cc2n1", "atom": "N", "proton_affinity_kcal_per_mol": 204.8}
{"ion_formed": "OC(c1ccc(OC(F)(F)F)nc1)c1ncc2[nH+]cncc2n1", "atom": "N", "proton_affinity_kcal_per_mol": 202.5}
{"ion_formed": "OC(c1ccc([OH+]C(F)(F)F)nc1)c1ncc2ncncc2n1", "atom": "O", "proton_affinity_kcal_per_mol": 171.2}

### NC(=O)CC(O)CCl

{"ion_formed": "NC(=[OH+])CC(O)CCl", "atom": "O", "proton_affinity_kcal_per_mol": 214.0}

### C#CCCC=NO

{"ion_formed": "C#CCCC=[NH+]O", "atom": "N", "proton_affinity_kcal_per_mol": 207.4}
{"ion_formed": "C#CCCC=N[OH2+]", "atom": "O", "proton_affinity_kcal_per_mol": 181.1}

### CC(=O)OCNC(=O)OCC(N)=O

{"ion_formed": "CC(=O)OCNC(=[OH+])OCC(N)=O", "atom": "O", "proton_affinity_kcal_per_mol": 219.1}
{"ion_formed": "CC(=O)OCNC(=O)OCC(N)=[OH+]", "atom": "O", "proton_affinity_kcal_per_mol": 217.4}

### O=C=C(O)CCCO

{"ion_formed": "O=C=C(O)CCC[OH2+]", "atom": "O", "proton_affinity_kcal_per_mol": 201.7}

### NC(=O)C1CC(Br)C(=O)O1

{"ion_formed": "NC(=[OH+])C1CC(Br)C(=O)O1", "atom": "O", "proton_affinity_kcal_per_mol": 200.1}
{"ion_formed": "NC(=O)C1CC(Br)C(=[OH+])O1", "atom": "O", "proton_affinity_kcal_per_mol": 195.5}

### NC(C(=O)NCO)C1CC1

{"ion_formed": "[NH3+]C(C(=O)NCO)C1CC1", "atom": "N", "proton_affinity_kcal_per_mol": 221.8}
{"ion_formed": "NC(C(=[OH+])NCO)C1CC1", "atom": "O", "proton_affinity_kcal_per_mol": 218.8}

### C[Si](C)(C)c1ccccc1NN

{"ion_formed": "C[Si](C)(C)c1ccccc1[NH2+]N", "atom": "N", "proton_affinity_kcal_per_mol": 218.8}
{"ion_formed": "C[Si](C)(C)c1ccccc1N[NH3+]", "atom": "N", "proton_affinity_kcal_per_mol": 214.7}

### CSc1cncc(C)c1

{"ion_formed": "CSc1c[nH+]cc(C)c1", "atom": "N", "proton_affinity_kcal_per_mol": 227.8}
{"ion_formed": "C[SH+]c1cncc(C)c1", "atom": "S", "proton_affinity_kcal_per_mol": 197.3}

### CC(=O)N1CCC(Cc2ccccc2)CC1

{"ion_formed": "CC(=[OH+])N1CCC(Cc2ccccc2)CC1", "atom": "O", "proton_affinity_kcal_per_mol": 221.2}

### CC(C)CC=CCS

{"ion_formed": "CC(C)CC=CC[SH2+]", "atom": "S", "proton_affinity_kcal_per_mol": 192.9}

### O=C(O)C(=O)CF

{"ion_formed": "O=C(CF)C(O)=[OH+]", "atom": "O", "proton_affinity_kcal_per_mol": 180.3}
{"ion_formed": "O=C(O)C(=[OH+])CF", "atom": "O", "proton_affinity_kcal_per_mol": 175.3}
{"ion_formed": "O=C([OH2+])C(=O)CF", "atom": "O", "proton_affinity_kcal_per_mol": 159.9}